Proton affinities, calculated (gas phase, 298.15 K, ±0.02 eV):

C1NCC2CSCC2N1

ion formed	atom	proton affinity (eV)
C1NCC2CSCC2[NH2+]1	N	9.871
C1NC2CSCC2C[NH2+]1	N	9.714
C1NCC2C[SH+]CC2N1	S	8.964

CP(C)BCB(O)O

ion formed	atom	proton affinity (eV)
C[PH+](C)BCB(O)O	P	9.953
CP(C)BCB(O)[OH2+]	O	8.282

O=CC1NCCS1

ion formed	atom	proton affinity (eV)
O=CC1[NH2+]CCS1	N	9.376
O=CC1NCC[SH+]1	S	8.699

SCC1CCCC2NC12

ion formed	atom	proton affinity (eV)
SCC1CCCC2[NH2+]C12	N	9.746